## Proton affinities (computed, isolated molecules, 298.15 K, ±0.7 kcal/mol)

### C#CC(O)C(C)(C)C[Si](C)(CN)n1cncn1

ion formed: atom; proton affinity (kcal/mol)
C#CC(O)C(C)(C)C[Si](C)(C[NH3+])n1cncn1: N; 236.8
C#CC(O)C(C)(C)C[Si](C)(CN)n1cnc[nH+]1: N; 231.8
C#CC(O)C(C)(C)C[Si](C)(CN)n1c[nH+]cn1: N; 230.7

### C#CC(O)C(C=CCC)c1cc(C(F)(F)F)ccc1CC

C#CC([OH2+])C(C=CCC)c1cc(C(F)(F)F)ccc1CC: O; 193.1

### C#CC(O)C(F)n1nnnc1OCCN

C#CC(O)C(F)n1nnnc1OCC[NH3+]: N; 221.2
C#CC(O)C(F)n1nn[nH+]c1OCCN: N; 220.3
C#CC(O)C(F)n1n[nH+]nc1OCCN: N; 212.5
C#CC(O)C(F)n1[nH+]nnc1OCCN: N; 205.7

### C#CC(O)C1CCCS1

C#CC(O)C1CCC[SH+]1: S; 206.9
C#CC([OH2+])C1CCCS1: O; 198.2

### C#CC(O)CC(=O)Nc1ccc(C(F)(F)Cl)c(Cl)c1

C#CC(O)CC(=[OH+])Nc1ccc(C(F)(F)Cl)c(Cl)c1: O; 212.4

### C#CC(OC)c1csc(C(=O)Nc2ccc(Cl)cn2)n1

C#CC(OC)c1csc(C(=O)Nc2ccc(Cl)c[nH+]2)n1: N; 227.6
C#CC(OC)c1csc(C(=[OH+])Nc2ccc(Cl)cn2)n1: O; 222.1
C#CC(OC)c1csc(C(=O)Nc2ccc(Cl)cn2)[nH+]1: N; 221.9
C#CC([OH+]C)c1csc(C(=O)Nc2ccc(Cl)cn2)n1: O; 198.6

### C#CC(Oc1cccnn1)c1cc(Cl)cc(C#CC(N)=O)c1N

C#CC(Oc1cccn[nH+]1)c1cc(Cl)cc(C#CC(N)=O)c1N: N; 229.1
C#CC(Oc1cccnn1)c1cc(Cl)cc(C#CC(N)=O)c1[NH3+]: N; 228.6
C#CC(Oc1ccc[nH+]n1)c1cc(Cl)cc(C#CC(N)=O)c1N: N; 220.7
C#CC(Oc1cccnn1)c1cc(Cl)cc(C#CC(N)=[OH+])c1N: O; 216.1

### C#CC(c1cnccn1)N(c1nccnc1C(F)F)C(C)(C)C

C#CC(c1cnccn1)[NH+](c1nccnc1C(F)F)C(C)(C)C: N; 229.1
C#CC(c1cncc[nH+]1)N(c1nccnc1C(F)F)C(C)(C)C: N; 228.1
C#CC(c1cnccn1)N(c1[nH+]ccnc1C(F)F)C(C)(C)C: N; 227.8
C#CC(c1cnccn1)N(c1ncc[nH+]c1C(F)F)C(C)(C)C: N; 219.8
C#CC(c1c[nH+]ccn1)N(c1nccnc1C(F)F)C(C)(C)C: N; 216.3